Calculated geometry (isolated molecules, Å, at the energy minimum)

36
C13H14F3N3O3
F 5.2015 2.1716 -1.4456
C 0.7860 1.5083 1.9157
C 3.1874 1.4508 0.3948
H 2.0430 0.4569 -1.1170
H 1.9666 3.3079 1.7146
H -2.0313 -3.6794 0.8845
H 0.8317 0.5704 2.4708
C -3.3574 -3.8247 -0.6875
H 3.1651 2.4185 -0.1221
C 5.4247 1.5358 -0.2871
C -4.5099 -0.4245 -1.8093
F 6.4757 0.7540 -0.4423
C 2.0281 2.3307 2.2089
H -3.4303 1.4453 -1.6789
C -2.3154 -0.1744 -0.8588
H 2.1554 2.4946 3.2750
C -4.4656 -1.7849 -1.5454
O -4.1217 -4.5605 -1.2818
F 5.7151 2.4733 0.6116
C -3.3438 -2.3458 -0.9282
N -0.3616 0.2582 0.1692
H -1.3639 -1.9456 -0.1482
C 2.0296 0.5781 -0.0343
H -0.1063 2.0501 2.2317
H 0.5240 2.1301 -0.1350
H -5.2817 -2.4387 -1.8162
O 4.3822 0.7650 0.0693
H 2.1524 -0.4015 0.4291
C 0.7192 1.2096 0.4239
N -2.4481 -4.2955 0.2130
N -1.2462 0.7300 -0.5680
C -3.4287 0.3844 -1.4726
O 3.2013 1.6523 1.7784
H -5.3792 0.0067 -2.2840
C -2.2644 -1.5409 -0.5863
H -2.5332 -5.2658 0.4581

Structure: NC(=O)c1cccc(/N=N/[C@H]2CCO[C@@H](OC(F)(F)F)C2)c1

31
C13H12N2O3S
H -3.4725 -1.6325 -1.1074
C -2.0246 -0.1609 -1.6401
H 2.2843 -1.2152 -1.2405
H -1.7565 -3.3000 -0.3967
C -0.1079 -1.9993 -0.8157
H -1.8368 1.9064 -3.2352
H -0.0849 1.5784 0.9322
C 2.6969 -0.0795 1.9733
N -2.7300 1.8680 -2.7842
C 0.2839 -0.7523 -1.2938
H 2.9978 -0.8620 3.9441
O 1.5576 2.0276 -0.9966
H -0.7605 1.0840 3.2707
O -4.2675 0.6101 -1.7148
H 3.6651 -0.3774 1.5972
H -3.4654 2.4548 -3.1336
H -0.3362 1.1300 -2.0673
C 1.8161 0.6057 1.1410
C 1.0732 0.0721 3.7466
C 0.5708 1.0322 1.5942
C -1.4577 -2.3289 -0.7643
C -2.4175 -1.4095 -1.1609
C -3.1109 0.7893 -2.0483
H 0.7842 -0.1327 4.7675
O 3.6796 0.7605 -0.6601
H 0.6407 -2.7045 -0.4787
S 2.2652 0.8795 -0.5380
C 0.2025 0.7576 2.9059
C 2.3190 -0.3419 3.2839
C -0.6733 0.1652 -1.7195
N 1.6652 -0.4250 -1.3608

Structure: NC(=O)c1cccc(NS(=O)(=O)c2ccccc2)c1

21
C8H9NO3
H 1.0143 -2.4966 0.8512
C -0.8518 1.2933 -1.1868
H -1.9649 2.9069 -1.2267
C 0.0949 -0.8009 -0.0897
H 0.0308 3.0018 0.2224
C 0.0216 0.5979 -0.1760
C 0.8236 1.3536 0.6927
H -0.2434 1.6101 -2.0381
O 0.8368 2.7077 0.6757
O -1.4522 2.4433 -0.5629
O -0.8509 -1.3756 -2.2078
C 1.6732 0.7319 1.6054
H 2.4088 -1.1261 2.3676
N -1.1811 -2.8091 -0.4953
H 2.2745 1.3576 2.2489
C 1.7377 -0.6487 1.6683
C -0.6886 -1.6587 -1.0330
C 0.9439 -1.4188 0.8278
H -1.6231 0.6281 -1.5580
H -1.2378 -2.9242 0.4982
H -1.7663 -3.3737 -1.0838

Structure: NC(=O)c1cccc(O)c1CO

32
C11H9N7O4S
H 0.9244 0.9834 4.7036
H 2.2763 4.5633 2.2532
N -1.9488 -0.4243 -0.7550
S -2.4858 -2.6254 -2.1838
H 0.3478 -1.2626 -2.8978
C 1.9990 3.8551 1.4866
O -3.8291 -2.3424 -1.8086
C 1.6058 3.2777 -0.8211
C 1.6751 2.5539 1.8679
C -0.2811 -0.8397 -2.1370
O -2.1170 -3.0528 -3.4941
N -1.3071 -5.0970 0.5277
C 1.7192 2.2236 3.3275
H -1.1909 -5.3333 -2.5273
O 2.3758 2.8788 4.1131
C 1.2991 1.9872 -0.4271
H 0.2380 0.8067 3.1420
N -1.0592 0.5436 -0.5004
H -2.8223 -0.4647 -0.2586
N -0.9851 -5.7769 -0.5249
N -1.3353 -5.0300 -1.5776
C 1.3355 1.6069 0.9058
C -0.0536 0.2917 -1.3333
N -1.8743 -3.9094 0.1882
O 1.0427 1.0640 -1.4343
N 0.9968 1.1304 3.7123
C 1.9622 4.2125 0.1469
C -1.8817 -3.8965 -1.1220
C -1.5277 -1.2608 -1.7261
H 1.5704 3.5328 -1.8699
H 2.2065 5.2215 -0.1514
H 1.1246 0.5825 1.1755

Structure: NC(=O)c1cccc(Oc2cc(S(=O)(=O)c3nnn[nH]3)[nH]n2)c1